**Reaction enthalpies from bond strengths, computed (gas phase, 298.15 K, bond dissociation enthalpies in kJ/mol, ±1.9 kJ/mol)**

O=C(O)CC(O)CS + hydrogen, [H][H] -> water, O + O=CCC(O)CS: ΔH 21.3 kJ/mol
  broken: O-C in O=C(O)CC(O)CS 459.5, H-H in hydrogen, [H][H] 435.4
  formed: O-H in water, O 496.4, C-H in O=CCC(O)CS 377.2